Computed isomers (isolated molecules, 298.15 K):

C13H15NO4 (±0.3 kcal/mol):

isomer: relative enthalpy (kcal/mol)
- CC(C)CC(=O)/C=C(\O)c1ccc([N+](=O)[O-])cc1: 0.0
- CC(C)CC(=O)/C=C(/O)c1ccc([N+](=O)[O-])cc1: 13.4

C10H13FO3 (±0.2 kcal/mol):

- COc1ccc([C@@H](O)[C@@H](O)CF)cc1: 0.0
- COc1ccc([C@@H](O)[C@H](O)CF)cc1: 0.3

C6H10S (±0.3 kcal/mol):

- C1C[C@@H]2CS[C@@H]2C1: 0.0
- C=C[C@@H]1CCSC1: 2.4
- C=C(C)CC(C)=S: 10.7
- C=CC/C=C\SC: 19.8
- C#CCCCCS: 30.0

C5H9NO5S (±0.5 kcal/mol):

- COC(=O)N[C@@H](C(=O)O)[S@](C)=O: 0.0
- COC(=O)CNS(=O)(=O)CC=O: 20.0

C7H12O3S2 (±0.2 kcal/mol):

- C=C[C@@H](O/C=C/[S@](C)=O)[S@@](C)=O: 0.0
- C=C[C@@H](O/C=C\[S@](C)=O)[S@@](C)=O: 0.6
- C=C[C@@H](O/C=C\[S@@](C)=O)[S@](C)=O: 0.7
- C=C[C@@H](O/C=C\[S@@](C)=O)[S@@](C)=O: 2.3

C10H17F3N2O (±0.3 kcal/mol):

- CCO[C@@H]1[C@@H]2CCNC[C@@H]2N[C@H]1C(F)(F)F: 0.0
- CCO[C@@H]1[C@H]2CCNC[C@H]2N[C@@H]1C(F)(F)F: 1.9
- CCO[C@@H]1[C@@H]2CCNC[C@H]2N[C@@H]1C(F)(F)F: 3.8
- CCO[C@@H]1[C@H]2CCNC[C@@H]2N[C@@H]1C(F)(F)F: 4.8

C6H12O3 (±0.19 kcal/mol):

- OCC/C=C\[C@@H](O)CO: 0.0
- OCC/C=C/[C@@H](O)CO: 1.1

C9H13NO3 (±0.2 kcal/mol):

- C=C[C@@H](N/C=C\OC(C)=O)C(C)=O: 0.0
- C=C[C@@H](N/C=C/OC(C)=O)C(C)=O: 1.0